## Computed tautomers (gas phase, 298.15 K, ±0.6 kcal/mol)

tautomer A	tautomer B	ΔH (A to B) (kcal/mol)	ΔG (A to B) (kcal/mol)	B at equilibrium (%)
CC(C)(C)c1ccc2c(c1)OC(=O)C2	CC(C)(C)c1ccc2cc(O)oc2c1	14.1	14.0	<1
C[Si](C)(C)c1cccc(CC=C(O)O)c1	C[Si](C)(C)c1cccc(CCC(=O)O)c1	-25.4	-25.0	>99